Geometry and vibrations (computed, isolated molecules, Å, at the energy minimum)

CC(C)(C)CC(=O)Br, C6H11BrO

Vibrational wavenumbers, cm⁻¹: 42, 111, 146, 206, 226, 263, 282, 310, 332, 356, 399, 403, 450, 481, 718, 784, 883, 916, 953, 957, 967, 998, 1058, 1066, 1193, 1244, 1292, 1320, 1361, 1404, 1406, 1430, 1444, 1488, 1494, 1498, 1514, 1517, 1530, 1867, 3026, 3031, 3034, 3041, 3082, 3101, 3104, 3104, 3111, 3131, 3133
Zero-point energy: 419.9 kJ/mol
Entropy at 298.15 K (vibrations below 60 cm^-1 counted as 60): 409.9 J/(mol K)
Rotational constants (GHz): 2.997, 0.616, 0.577

19
C6H11BrO
C -0.327 1.549 -0.286
C -0.113 0.038 -0.350
C -1.223 -0.588 -1.195
C 1.239 -0.282 -0.985
C -0.222 -0.589 1.045
C 0.777 -0.128 2.068
O 1.650 0.660 1.973
Br 0.484 -1.052 3.798
H -0.318 1.966 -1.293
H -1.292 1.786 0.166
H 0.455 2.039 0.290
H -1.102 -1.670 -1.264
H -1.199 -0.181 -2.206
H -2.206 -0.380 -0.770
H 2.058 0.167 -0.428
H 1.400 -1.360 -1.032
H 1.269 0.105 -2.004
H -1.208 -0.404 1.479
H -0.122 -1.676 0.992

CP(C)c1ccccc1C#N, C9H10NP

Vibrational wavenumbers, cm⁻¹: 60, 101, 124, 146, 192, 215, 244, 268, 276, 312, 366, 384, 481, 504, 568, 583, 670, 696, 730, 741, 773, 786, 834, 884, 894, 923, 972, 974, 1008, 1057, 1091, 1151, 1183, 1213, 1290, 1306, 1318, 1333, 1468, 1471, 1471, 1479, 1486, 1499, 1607, 1633, 2273, 3029, 3033, 3118, 3120, 3129, 3142, 3188, 3199, 3208, 3216
Zero-point energy: 433.1 kJ/mol
Entropy at 298.15 K (vibrations below 60 cm^-1 counted as 60): 432.5 J/(mol K)
Rotational constants (GHz): 1.289, 0.917, 0.579

21
C9H10NP
C 1.502 -2.097 -0.834
P 0.486 -1.585 0.604
C -1.140 -2.235 0.044
C 0.246 0.200 0.253
C 0.935 0.889 -0.747
C 0.769 2.258 -0.932
C -0.099 2.979 -0.121
C -0.794 2.324 0.885
C -0.615 0.953 1.075
C -1.339 0.318 2.140
N -1.938 -0.188 2.993
H 1.067 -1.802 -1.789
H 2.512 -1.697 -0.752
H 1.574 -3.184 -0.804
H -1.924 -1.916 0.727
H -1.381 -1.911 -0.969
H -1.095 -3.324 0.071
H 1.614 0.355 -1.396
H 1.319 2.760 -1.716
H -0.230 4.041 -0.266
H -1.470 2.862 1.533

CN(C)CNC(=O)[C@H](N)C(N)=O, C6H14N4O2

Vibrational wavenumbers, cm⁻¹: 34, 41, 69, 92, 102, 195, 253, 260, 268, 271, 289, 323, 349, 404, 419, 446, 460, 507, 549, 591, 650, 672, 702, 742, 778, 849, 881, 889, 952, 1061, 1066, 1073, 1081, 1124, 1135, 1150, 1191, 1198, 1241, 1266, 1298, 1325, 1347, 1382, 1401, 1408, 1444, 1467, 1486, 1489, 1500, 1513, 1528, 1564, 1620, 1652, 1724, 1770, 2958, 2963, 3050, 3073, 3075, 3082, 3122, 3136, 3142, 3474, 3521, 3554, 3602, 3697
Zero-point energy: 586.1 kJ/mol
Entropy at 298.15 K (vibrations below 60 cm^-1 counted as 60): 473.7 J/(mol K)
Rotational constants (GHz): 1.438, 0.559, 0.536

26
C6H14N4O2
C -1.238 0.479 2.626
N -1.966 -0.063 1.493
C -2.175 0.954 0.475
C -1.347 -1.251 0.962
N -0.003 -1.066 0.427
C 0.243 -0.886 -0.876
O -0.604 -0.930 -1.765
C 1.714 -0.608 -1.211
N 2.589 -0.721 -0.061
C 1.855 0.798 -1.827
N 1.001 1.070 -2.831
O 2.719 1.559 -1.431
H -1.812 1.294 3.064
H -0.249 0.873 2.352
H -1.109 -0.294 3.384
H -2.762 1.766 0.901
H -1.232 1.374 0.098
H -2.717 0.526 -0.364
H -1.292 -1.994 1.756
H -1.957 -1.634 0.148
H 0.813 -0.997 1.019
H 1.962 -1.317 -2.005
H 3.165 0.115 -0.034
H 3.200 -1.518 -0.147
H 1.001 2.004 -3.199
H 0.200 0.467 -2.952

CN(C)[C@H]1CSCS1, C5H11NS2

Vibrational wavenumbers, cm⁻¹: 79, 91, 151, 205, 256, 265, 294, 345, 403, 426, 492, 581, 692, 712, 750, 777, 806, 882, 937, 1023, 1071, 1081, 1104, 1118, 1179, 1188, 1206, 1221, 1241, 1294, 1331, 1394, 1441, 1471, 1476, 1483, 1490, 1504, 1513, 1530, 2965, 2973, 3067, 3072, 3077, 3080, 3088, 3126, 3131, 3133, 3137
Zero-point energy: 420.8 kJ/mol
Entropy at 298.15 K (vibrations below 60 cm^-1 counted as 60): 391.6 J/(mol K)
Rotational constants (GHz): 2.271, 1.179, 1.012

19
C5H11NS2
C 1.594 1.494 0.573
N 0.916 0.579 -0.329
C 1.363 -0.785 -0.098
C -0.510 0.766 -0.294
C -1.255 0.064 -1.428
S -1.880 -1.576 -0.952
C -1.710 -1.396 0.848
S -1.389 0.326 1.267
H 1.311 2.519 0.339
H 2.669 1.394 0.438
H 1.353 1.293 1.625
H 0.850 -1.470 -0.769
H 1.188 -1.104 0.939
H 2.432 -0.840 -0.295
H -0.684 1.839 -0.383
H -0.585 -0.059 -2.277
H -2.104 0.675 -1.725
H -0.911 -2.041 1.204
H -2.648 -1.681 1.319